Calculated electron affinities of radicals (gas phase, 298.15 K, machine-learned potential, ±1.8 kJ/mol):

radical: anion, electron affinity (kJ/mol)
- CC=CC[CH]C#N: CC=CC[CH-]C#N, 141.6
- CC=C[CH]C(N)=O: CC=C[CH-]C(N)=O, 143.8
- CC=C[CH]C=O: CC=C[CH-]C=O, 170.7
- CC=CCC([NH])=O: CC=CCC([NH-])=O, 278.7
- CC=CC([O])=O: CC=CC(=O)[O-], 322.5